Conformers, calculated (gas phase, atoms numbered as in the SMILES, hydrogens last, from a machine-learned potential, ±0.1 kcal/mol):

CO[C@H](O)[C@H](S)[C@]1(/C=N\O)C[C@H](N(C)C)C[C@](B(O)O)(N(C)C)C1

conformer,shape,energy above the lowest (kcal/mol)
1,C1-O2-C3-O4 -154°; O2-C3-O4-H29 52°; O2-C3-C5-S6 180°; C3-C5-S6-H31 -47°; C3-C5-C7-C8 -63°; C5 on C7 equatorial; C8 on C7 axial; N13 on C12 equatorial; B18 on C17 axial; N21 on C17 equatorial; hydrogen bond O19-H···N21 2.05 Å,0.00
2,C1-O2-C3-O4 -62°; O2-C3-O4-H29 -73°; O2-C3-C5-S6 64°; C3-C5-S6-H31 132°; C3-C5-C7-C8 -172°; C5 on C7 equatorial; C8 on C7 axial; N13 on C12 equatorial; B18 on C17 axial; N21 on C17 equatorial,1.69
3,C1-O2-C3-O4 60°; O2-C3-O4-H29 70°; O2-C3-C5-S6 -44°; C3-C5-S6-H31 16°; C3-C5-C7-C8 60°; C5 on C7 equatorial; C8 on C7 axial; N13 on C12 equatorial; B18 on C17 axial; N21 on C17 equatorial; hydrogen bond O19-H···N21 2.10 Å,2.16
4,C1-O2-C3-O4 68°; O2-C3-O4-H29 56°; O2-C3-C5-S6 -56°; C3-C5-S6-H31 167°; C3-C5-C7-C8 -73°; C5 on C7 equatorial; C8 on C7 axial; N13 on C12 equatorial; B18 on C17 axial; N21 on C17 equatorial,5.09
5,C1-O2-C3-O4 -66°; O2-C3-O4-H29 147°; O2-C3-C5-S6 174°; C3-C5-S6-H31 143°; C3-C5-C7-C8 162°; C5 on C7 equatorial; C8 on C7 axial; N13 on C12 equatorial; B18 on C17 axial; N21 on C17 equatorial,6.00

CO[C@H](O)/C=C/c1cncnc1

conformer,shape,energy above the lowest (kcal/mol)
1,C1-O2-C3-O4 -66°; O2-C3-O4-H17 -67°; O2-C3-C5-C6 -4°; C5-C6-C7-C8 161°,0.00
2,C1-O2-C3-O4 -66°; O2-C3-O4-H17 -63°; O2-C3-C5-C6 142°; C5-C6-C7-C8 17°,0.13
3,C1-O2-C3-O4 65°; O2-C3-O4-H17 61°; O2-C3-C5-C6 131°; C5-C6-C7-C8 17°,1.00
4,C1-O2-C3-O4 -165°; O2-C3-O4-H17 47°; O2-C3-C5-C6 -111°; C5-C6-C7-C8 -164°,2.12
5,C1-O2-C3-O4 -67°; O2-C3-O4-H17 89°; O2-C3-C5-C6 136°; C5-C6-C7-C8 -164°,2.29

CO[C@H](O)C[C@]1(P(C)C)C[C@H](Cl)N[C@@H]1C(N)=O

conformer,shape,energy above the lowest (kcal/mol)
1,C1-O2-C3-O4 -74°; O2-C3-O4-H22 -62°; O2-C3-C5-C6 -87°; C3-C5-C6-P7 48°; C5-C6-P7-C8 68°,0.00
2,C1-O2-C3-O4 -65°; O2-C3-O4-H22 -61°; O2-C3-C5-C6 57°; C3-C5-C6-P7 58°; C5-C6-P7-C8 60°,0.65
3,C1-O2-C3-O4 -66°; O2-C3-O4-H22 -178°; O2-C3-C5-C6 -102°; C3-C5-C6-P7 168°; C5-C6-P7-C8 65°; hydrogen bond O4-H···O17 2.18 Å,1.33
4,C1-O2-C3-O4 -64°; O2-C3-O4-H22 -70°; O2-C3-C5-C6 -173°; C3-C5-C6-P7 174°; C5-C6-P7-C8 80°; hydrogen bond O4-H···O17 2.22 Å,3.10
5,C1-O2-C3-O4 -65°; O2-C3-O4-H22 -60°; O2-C3-C5-C6 -84°; C3-C5-C6-P7 180°; C5-C6-P7-C8 -173°,4.40

CO[C@H](O)C[C@@]1(P(C)C)C[C@H](Cl)N[C@H]1C(N)=O

conformer,shape,energy above the lowest (kcal/mol)
1,C1-O2-C3-O4 -70°; O2-C3-O4-H22 -65°; O2-C3-C5-C6 -97°; C3-C5-C6-P7 -161°; C5-C6-P7-C8 63°; hydrogen bond N16-H···O2 1.96 Å,0.00
2,C1-O2-C3-O4 -63°; O2-C3-O4-H22 -75°; O2-C3-C5-C6 172°; C3-C5-C6-P7 57°; C5-C6-P7-C8 -66°; hydrogen bond O4-H···O17 1.76 Å,0.37
3,C1-O2-C3-O4 -62°; O2-C3-O4-H22 -82°; O2-C3-C5-C6 -170°; C3-C5-C6-P7 -64°; C5-C6-P7-C8 -160°,0.48
4,C1-O2-C3-O4 -72°; O2-C3-O4-H22 -63°; O2-C3-C5-C6 -96°; C3-C5-C6-P7 48°; C5-C6-P7-C8 66°,2.74
5,C1-O2-C3-O4 -64°; O2-C3-O4-H22 169°; O2-C3-C5-C6 80°; C3-C5-C6-P7 -159°; C5-C6-P7-C8 60°; hydrogen bond O4-H···O17 2.11 Å,2.98

CO[C@H](O)C[C@H]1[C@@H](Br)O[C@](Br)(/C=N/O)C[C@]1(NO)P(C)C

conformer,shape,energy above the lowest (kcal/mol)
1,C1-O2-C3-O4 -164°; O2-C3-O4-H26 47°; O2-C3-C5-C6 172°; C3-C5-C6-C7 55°; O9-C10-C12-N13 -132°; C5 on C6 equatorial; Br8 on C7 axial; Br11 on C10 axial; C12 on C10 equatorial; N17 on C16 axial; P19 on C16 equatorial,0.00
2,C1-O2-C3-O4 -67°; O2-C3-O4-H26 -66°; O2-C3-C5-C6 -58°; C3-C5-C6-C7 90°; O9-C10-C12-N13 -131°; C5 on C6 equatorial; Br8 on C7 axial; Br11 on C10 axial; C12 on C10 equatorial; N17 on C16 axial; P19 on C16 equatorial,0.36
3,C1-O2-C3-O4 -64°; O2-C3-O4-H26 -69°; O2-C3-C5-C6 -58°; C3-C5-C6-C7 80°; O9-C10-C12-N13 -5°; C5 on C6 equatorial; Br8 on C7 axial; Br11 on C10 axial; C12 on C10 equatorial; N17 on C16 axial; P19 on C16 equatorial,1.56
4,C1-O2-C3-O4 -157°; O2-C3-O4-H26 49°; O2-C3-C5-C6 62°; C3-C5-C6-C7 93°; O9-C10-C12-N13 -132°; C5 on C6 equatorial; Br8 on C7 axial; Br11 on C10 axial; C12 on C10 equatorial; N17 on C16 axial; P19 on C16 equatorial,2.03
5,C1-O2-C3-O4 -70°; O2-C3-O4-H26 77°; O2-C3-C5-C6 176°; C3-C5-C6-C7 57°; O9-C10-C12-N13 -7°; C5 on C6 equatorial; Br8 on C7 axial; Br11 on C10 axial; C12 on C10 equatorial; N17 on C16 axial; P19 on C16 equatorial,2.47

CO[C@H](O)C[C@@H]1[C@H](Br)O[C@](Br)(/C=N\O)C[C@]1(NO)P(C)C

conformer,shape,energy above the lowest (kcal/mol)
1,C1-O2-C3-O4 -65°; O2-C3-O4-H26 -76°; O2-C3-C5-C6 -174°; C3-C5-C6-C7 55°; O9-C10-C12-N13 -172°,0.00
2,C1-O2-C3-O4 64°; O2-C3-O4-H26 65°; O2-C3-C5-C6 -166°; C3-C5-C6-C7 -142°; O9-C10-C12-N13 -61°; C5 on C6 axial; Br8 on C7 equatorial; Br11 on C10 axial; C12 on C10 equatorial; N17 on C16 axial; P19 on C16 equatorial,3.15
3,C1-O2-C3-O4 -65°; O2-C3-O4-H26 -70°; O2-C3-C5-C6 44°; C3-C5-C6-C7 -148°; O9-C10-C12-N13 170°; C5 on C6 equatorial; Br8 on C7 axial; Br11 on C10 equatorial; C12 on C10 axial; N17 on C16 equatorial; P19 on C16 axial,4.16
4,C1-O2-C3-O4 -71°; O2-C3-O4-H26 85°; O2-C3-C5-C6 -59°; C3-C5-C6-C7 -117°; O9-C10-C12-N13 -62°; C5 on C6 axial; Br8 on C7 equatorial; Br11 on C10 axial; C12 on C10 equatorial; N17 on C16 axial; P19 on C16 equatorial,4.46
5,C1-O2-C3-O4 -62°; O2-C3-O4-H26 -55°; O2-C3-C5-C6 57°; C3-C5-C6-C7 51°; O9-C10-C12-N13 5°; hydrogen bond O4-H···O9 2.03 Å; hydrogen bond O4-H···O14 2.29 Å,6.11